# Conformers, calculated (gas phase, atoms numbered as in the SMILES, hydrogens last, ±0.1 kcal/mol)

## O=C(Nc1cncs1)c1nsc([N+](=O)[O-])c1OC1CCCC1

conformer: shape, relative energy (kcal/mol)
- 1: O1-C2-N3-C4 0°; C2-N3-C4-C5 180°; O1-C2-C9-N10 180°; S11-C12-N13-O14 -2°; C12-C16-O17-C18 113°, 0.00
- 2: O1-C2-N3-C4 -1°; C2-N3-C4-C5 -180°; O1-C2-C9-N10 180°; S11-C12-N13-O14 177°; C12-C16-O17-C18 116°, 0.43
- 3: O1-C2-N3-C4 0°; C2-N3-C4-C5 0°; O1-C2-C9-N10 179°; S11-C12-N13-O14 180°; C12-C16-O17-C18 -112°, 1.56
- 4: O1-C2-N3-C4 1°; C2-N3-C4-C5 179°; O1-C2-C9-N10 -179°; S11-C12-N13-O14 0°; C12-C16-O17-C18 113°, 1.56
- 5: O1-C2-N3-C4 -1°; C2-N3-C4-C5 180°; O1-C2-C9-N10 -179°; S11-C12-N13-O14 -2°; C12-C16-O17-C18 114°, 1.65

## O=C(Nc1cnn(B(O)O)n1)c1ccccn1

- 1: O1-C2-N3-C4 0°; C2-N3-C4-C5 -1°; N6-N7-B8-O9 -1°; N7-B8-O9-H20 180°; N7-B8-O10-H21 0°; hydrogen bond O10-H···N11 2.26 Å, 0.00
- 2: O1-C2-N3-C4 1°; C2-N3-C4-C5 177°; N6-N7-B8-O9 1°; N7-B8-O9-H20 180°; N7-B8-O10-H21 0°; hydrogen bond N3-H···N17 2.10 Å; hydrogen bond O10-H···N11 2.24 Å, 4.52